Calculated bond lengths and angles (gas phase, atoms numbered as in the SMILES, hydrogens last)

NN[C@@]1(Br)C[C@@H]2[C@@H](F)CC[C@@]21F

bond,length (Å)
N1-N2,1.416
N2-C3,1.406
C3-Br4,2.017
C3-C5,1.536
C5-C6,1.554
C6-C7,1.528
C7-F8,1.387
C7-C9,1.528
C9-C10,1.529
C10-C11,1.521
C11-F12,1.377
C11-C3,1.538
C11-C6,1.541

angle,value (degrees)
N1-N2-C3,118.0
N2-C3-Br4,112.3
N2-C3-C5,110.6
N2-C3-C11,113.0
Br4-C3-C5,115.2
Br4-C3-C11,115.3
C5-C3-C11,88.3
C3-C5-C6,88.4
C5-C6-C7,118.7
C5-C6-C11,87.6
C7-C6-C11,107.3
C6-C7-F8,111.1
C6-C7-C9,104.9
F8-C7-C9,110.7

NN[C@@]1(Br)C[C@@H]2[C@@H](F)CC[C@]21F

bond,length (Å)
N1-N2,1.417
N2-C3,1.413
C3-Br4,1.990
C3-C5,1.561
C5-C6,1.551
C6-C7,1.508
C7-F8,1.387
C7-C9,1.566
C9-C10,1.569
C10-C11,1.507
C11-F12,1.398
C11-C3,1.553
C11-C6,1.511

angle,value (degrees)
N1-N2-C3,116.9
N2-C3-Br4,112.7
N2-C3-C5,111.5
N2-C3-C11,113.0
Br4-C3-C5,115.2
Br4-C3-C11,115.1
C5-C3-C11,86.8
C3-C5-C6,85.4
C5-C6-C7,139.1
C5-C6-C11,88.6
C7-C6-C11,101.2
C6-C7-F8,112.5
C6-C7-C9,101.2
F8-C7-C9,110.3

NN[C@@]1(Br)C[C@@H]2[C@H](F)CC[C@]21F

bond,length (Å)
N1-N2,1.418
N2-C3,1.414
C3-Br4,1.988
C3-C5,1.562
C5-C6,1.548
C6-C7,1.512
C7-F8,1.384
C7-C9,1.565
C9-C10,1.571
C10-C11,1.506
C11-F12,1.388
C11-C3,1.556
C11-C6,1.513

angle,value (degrees)
N1-N2-C3,116.6
N2-C3-Br4,112.5
N2-C3-C5,111.8
N2-C3-C11,113.2
Br4-C3-C5,114.9
Br4-C3-C11,115.2
C5-C3-C11,86.9
C3-C5-C6,85.1
C5-C6-C7,140.8
C5-C6-C11,88.9
C7-C6-C11,103.6
C6-C7-F8,113.1
C6-C7-C9,100.9
F8-C7-C9,110.4

C#CCCOCOCCC

bond,length (Å)
C1#C2,1.205
C2-C3,1.462
C3-C4,1.518
C4-O5,1.416
O5-C6,1.401
C6-O7,1.393
O7-C8,1.425
C8-C9,1.511
C9-C10,1.522

angle,value (degrees)
C1-C2-C3,178.9
C2-C3-C4,112.3
C3-C4-O5,107.9
C4-O5-C6,112.7
O5-C6-O7,113.1
C6-O7-C8,112.7
O7-C8-C9,108.3
C8-C9-C10,112.3

CC(=O)COC(=O)OCNC(C)=O

bond,length (Å)
C1-C2,1.503
C2=O3,1.207
C2-C4,1.521
C4-O5,1.414
O5-C6,1.335
C6=O7,1.207
C6-O8,1.324
O8-C9,1.449
C9-N10,1.417
N10-C11,1.379
C11-C12,1.505
C11=O13,1.212

angle,value (degrees)
C1-C2-O3,123.4
C1-C2-C4,115.1
O3-C2-C4,121.5
C2-C4-O5,111.9
C4-O5-C6,113.3
O5-C6-O7,125.0
O5-C6-O8,108.7
O7-C6-O8,126.3
C6-O8-C9,113.0
O8-C9-N10,111.9
C9-N10-C11,120.3
N10-C11-C12,114.2
N10-C11-O13,122.1
C12-C11-O13,123.7

CP(C)/N=C/C=C\B(O)O

bond,length (Å)
C1-P2,1.836
P2-C3,1.828
P2-N4,1.709
N4=C5,1.281
C5-C6,1.460
C6=C7,1.348
C7-B8,1.561
B8-O9,1.368
B8-O10,1.363

angle,value (degrees)
C1-P2-C3,99.4
C1-P2-N4,104.6
C3-P2-N4,97.5
P2-N4-C5,122.9
N4-C5-C6,119.2
C5-C6-C7,125.6
C6-C7-B8,128.6
C7-B8-O9,121.1
C7-B8-O10,122.1
O9-B8-O10,116.9